**Vibrations (calculated, gas phase, harmonic)**

**CN[C@@]1(Cl)C[C@@H](F)[C@@H](C(=O)O)[C@@](NN)(C(C)C)C[C@H]1Cl, C12H22Cl2FN3O2**

Vibrational wavenumbers, cm⁻¹: 54, 74, 82, 110, 127, 143, 144, 154, 160, 170, 181, 198, 207, 217, 223, 244, 254, 274, 276, 289, 293, 318, 325, 345, 349, 356, 382, 407, 426, 468, 498, 506, 548, 567, 582, 602, 616, 655, 669, 680, 702, 745, 782, 805, 851, 872, 907, 920, 934, 949, 973, 981, 997, 1002, 1053, 1059, 1087, 1111, 1131, 1150, 1152, 1158, 1178, 1183, 1198, 1207, 1217, 1224, 1242, 1272, 1293, 1308, 1315, 1320, 1326, 1340, 1352, 1375, 1384, 1395, 1402, 1410, 1424, 1431, 1433, 1463, 1485, 1488, 1490, 1503, 1507, 1511, 1518, 1522, 1536, 1548, 1673, 1798, 3019, 3045, 3049, 3051, 3059, 3068, 3080, 3103, 3105, 3107, 3108, 3119, 3120, 3124, 3142, 3151, 3164, 3478, 3542, 3575, 3578, 3770
Zero-point energy: 929 kJ/mol
Entropy at 298.15 K (vibrations below 60 cm^-1 counted as 60): 614.5 J/(mol K)
Rotational constants (GHz): 0.410, 0.252, 0.212

**CN[C@@]1(Cl)C[C@@H](F)[C@H](C(=O)O)[C@@](NN)(C(C)C)C[C@@H]1Cl, C12H22Cl2FN3O2**

Vibrational wavenumbers, cm⁻¹: 45, 58, 75, 80, 106, 116, 124, 134, 158, 169, 183, 190, 200, 223, 232, 250, 260, 277, 285, 298, 300, 310, 328, 344, 361, 372, 381, 414, 424, 458, 459, 509, 533, 542, 566, 590, 617, 652, 693, 739, 757, 784, 796, 810, 841, 889, 917, 932, 937, 967, 981, 982, 1024, 1038, 1058, 1075, 1095, 1106, 1125, 1139, 1145, 1152, 1156, 1162, 1197, 1206, 1214, 1223, 1238, 1263, 1268, 1282, 1312, 1313, 1330, 1349, 1355, 1368, 1379, 1389, 1393, 1408, 1415, 1427, 1432, 1463, 1486, 1492, 1498, 1506, 1510, 1517, 1522, 1524, 1531, 1538, 1679, 1810, 3020, 3029, 3036, 3041, 3046, 3086, 3097, 3099, 3104, 3107, 3109, 3114, 3118, 3120, 3125, 3141, 3145, 3465, 3528, 3557, 3576, 3758
Zero-point energy: 928 kJ/mol
Entropy at 298.15 K (vibrations below 60 cm^-1 counted as 60): 624.6 J/(mol K)
Rotational constants (GHz): 0.400, 0.232, 0.193

**CN[C@@]1(Cl)CC[C@H]([N+](=O)[O-])C1, C6H11ClN2O2**

Vibrational wavenumbers, cm⁻¹: 31, 40, 94, 149, 184, 227, 240, 296, 310, 336, 382, 400, 454, 532, 642, 670, 725, 751, 786, 835, 862, 878, 959, 977, 997, 1037, 1059, 1096, 1125, 1155, 1163, 1206, 1234, 1260, 1299, 1309, 1326, 1350, 1355, 1375, 1409, 1462, 1480, 1480, 1492, 1512, 1515, 1536, 1612, 3026, 3083, 3088, 3091, 3108, 3137, 3142, 3143, 3151, 3166, 3548
Zero-point energy: 474 kJ/mol
Entropy at 298.15 K (vibrations below 60 cm^-1 counted as 60): 434.2 J/(mol K)
Rotational constants (GHz): 1.822, 0.579, 0.520

**CN[C@@]1(Cl)CC[C@@H]2[C@@H](Cl)CC[C@]21S[C@@H]1SCC[C@@]1(SC)B(O)O, C14H24BCl2NO2S3**

Vibrational wavenumbers, cm⁻¹: 28, 40, 55, 59, 70, 81, 87, 109, 116, 136, 143, 145, 151, 174, 174, 188, 197, 208, 212, 222, 248, 253, 262, 300, 314, 324, 330, 349, 358, 378, 408, 436, 440, 488, 530, 538, 546, 555, 573, 595, 604, 625, 651, 677, 704, 716, 719, 737, 739, 764, 808, 832, 856, 861, 881, 900, 938, 951, 966, 973, 977, 987, 992, 1010, 1017, 1028, 1032, 1054, 1058, 1075, 1079, 1101, 1125, 1143, 1153, 1159, 1173, 1180, 1198, 1215, 1218, 1223, 1237, 1245, 1250, 1254, 1288, 1297, 1299, 1320, 1325, 1335, 1340, 1343, 1346, 1358, 1379, 1430, 1431, 1463, 1475, 1479, 1479, 1490, 1490, 1499, 1501, 1505, 1512, 1520, 1540, 3038, 3039, 3046, 3046, 3064, 3066, 3067, 3069, 3074, 3082, 3112, 3118, 3119, 3122, 3129, 3129, 3138, 3139, 3140, 3147, 3159, 3552, 3753, 3848
Zero-point energy: 1002 kJ/mol
Entropy at 298.15 K (vibrations below 60 cm^-1 counted as 60): 705.6 J/(mol K)
Rotational constants (GHz): 0.263, 0.145, 0.126

**CN[C@@]1(Cl)CC[C@H]2[C@@H](Cl)CC[C@]21S[C@@H]1SCC[C@@]1(SC)B(O)O, C14H24BCl2NO2S3**

Vibrational wavenumbers, cm⁻¹: 33, 38, 57, 66, 80, 88, 100, 114, 128, 137, 140, 150, 164, 169, 185, 195, 198, 204, 227, 235, 241, 267, 288, 288, 292, 324, 336, 346, 356, 372, 382, 394, 441, 502, 510, 539, 552, 568, 612, 654, 660, 673, 686, 700, 708, 716, 731, 737, 770, 784, 791, 812, 844, 875, 894, 915, 928, 939, 947, 974, 984, 988, 998, 1008, 1011, 1036, 1041, 1056, 1071, 1075, 1093, 1093, 1102, 1115, 1147, 1154, 1173, 1178, 1210, 1212, 1217, 1226, 1241, 1255, 1258, 1273, 1284, 1294, 1304, 1324, 1330, 1339, 1341, 1355, 1360, 1364, 1371, 1378, 1454, 1463, 1478, 1487, 1491, 1494, 1496, 1498, 1500, 1505, 1509, 1517, 1534, 3020, 3038, 3047, 3048, 3056, 3057, 3074, 3081, 3088, 3091, 3098, 3102, 3106, 3120, 3123, 3131, 3134, 3136, 3142, 3144, 3145, 3580, 3721, 3752
Zero-point energy: 1004 kJ/mol
Entropy at 298.15 K (vibrations below 60 cm^-1 counted as 60): 697.9 J/(mol K)
Rotational constants (GHz): 0.299, 0.126, 0.118

**CN[C@@]1(Cl)CC[C@H]2[C@@H](Cl)CC[C@]21S[C@H]1SCC[C@@]1(SC)B(O)O, C14H24BCl2NO2S3**

Vibrational wavenumbers, cm⁻¹: 16, 30, 40, 56, 67, 72, 98, 109, 111, 125, 138, 148, 159, 172, 176, 184, 197, 204, 219, 228, 241, 251, 280, 296, 300, 328, 339, 355, 359, 369, 379, 406, 461, 495, 506, 537, 547, 553, 570, 602, 611, 632, 650, 685, 704, 713, 738, 750, 770, 771, 795, 817, 842, 864, 894, 895, 927, 957, 969, 970, 977, 982, 998, 1008, 1010, 1023, 1038, 1041, 1056, 1063, 1078, 1091, 1107, 1117, 1144, 1155, 1158, 1176, 1200, 1205, 1210, 1214, 1236, 1248, 1255, 1273, 1287, 1293, 1306, 1327, 1336, 1339, 1343, 1350, 1359, 1365, 1371, 1373, 1437, 1463, 1474, 1484, 1490, 1490, 1495, 1498, 1499, 1505, 1512, 1520, 1537, 3023, 3045, 3051, 3056, 3059, 3075, 3083, 3085, 3087, 3094, 3100, 3104, 3105, 3121, 3126, 3134, 3136, 3137, 3139, 3141, 3145, 3535, 3802, 3846
Zero-point energy: 1001 kJ/mol
Entropy at 298.15 K (vibrations below 60 cm^-1 counted as 60): 707.5 J/(mol K)
Rotational constants (GHz): 0.255, 0.143, 0.119